Tautomeric equilibria (computed, isolated molecules, 298.15 K, ±0.02 eV)

{"tautomer_a": "CC(=O)CNS(=O)(=O)CBr", "tautomer_b": "C=C(O)CNS(=O)(=O)CBr", "delta_h_a_to_b_ev": 0.544, "delta_g_a_to_b_ev": 0.612}
{"tautomer_a": "CC(=O)CNS(=O)(=O)CBr", "tautomer_b": "CC(O)=CNS(=O)(=O)CBr", "delta_h_a_to_b_ev": 0.275, "delta_g_a_to_b_ev": 0.326}
{"tautomer_a": "CC(=O)CNS(=O)(=O)CC#N", "tautomer_b": "C=C(O)CNS(=O)(=O)CC#N", "delta_h_a_to_b_ev": 0.527, "delta_g_a_to_b_ev": 0.578}
{"tautomer_a": "CC(=O)CNS(=O)(=O)CC#N", "tautomer_b": "CC(O)=CNS(=O)(=O)CC#N", "delta_h_a_to_b_ev": 0.324, "delta_g_a_to_b_ev": 0.367}
{"tautomer_a": "CC(=O)CNS(=O)(=O)CC(=O)O", "tautomer_b": "C=C(O)CNS(=O)(=O)CC(=O)O", "delta_h_a_to_b_ev": 0.507, "delta_g_a_to_b_ev": 0.552}
{"tautomer_a": "CC(=O)CNS(=O)(=O)CC(=O)O", "tautomer_b": "CC(O)=CNS(=O)(=O)CC(=O)O", "delta_h_a_to_b_ev": 0.302, "delta_g_a_to_b_ev": 0.310}
{"tautomer_a": "CC(=O)CNS(=O)(=O)CC(=O)O", "tautomer_b": "CC(O)=CNS(=O)(=O)C=C(O)O", "delta_h_a_to_b_ev": 0.910, "delta_g_a_to_b_ev": 0.939}
{"tautomer_a": "CC(=O)CNS(=O)(=O)CC(=O)O", "tautomer_b": "C=C(O)CNS(=O)(=O)C=C(O)O", "delta_h_a_to_b_ev": 1.114, "delta_g_a_to_b_ev": 1.160}